Distorted molecules: calculated positions (Å) and forces (eV/Å, ±0.009); atoms in the order of the SMILES, hydrogens last

O=C=C(O)CCc1ccccc1

Energy above the relaxed shape: 0.383 eV

atom x y z Fx Fy Fz
O1 3.649 1.320 2.215 -0.035 -0.024 -0.011
C2 2.780 0.659 1.798 0.048 0.029 0.008
C3 1.833 -0.128 1.319 -0.005 -0.005 0.003
O4 0.710 -0.339 2.111 -0.019 0.004 -0.009
C5 1.983 -0.841 0.010 -0.003 -0.009 -0.005
C6 1.218 -0.185 -1.152 -0.026 0.214 0.073
C7 -0.238 0.015 -0.839 -0.111 -2.230 -0.625
C8 -1.140 -1.045 -0.943 0.066 -0.432 -0.140
C9 -2.469 -0.888 -0.572 -0.055 0.027 0.021
C10 -2.921 0.337 -0.087 -0.402 -0.064 0.078
C11 -2.034 1.403 0.012 -2.352 -0.599 0.406
C12 -0.772 1.159 -0.372 4.373 5.088 0.406
H13 -0.042 0.074 1.672 0.011 -0.004 0.017
H14 1.626 -1.863 0.157 0.001 0.003 0.005
H15 3.040 -0.905 -0.254 -0.007 0.005 -0.005
H16 1.325 -0.809 -2.041 -0.038 0.000 0.005
H17 1.677 0.781 -1.372 -0.011 0.004 0.007
H18 -0.794 -2.002 -1.312 -0.043 -0.061 -0.011
H19 -3.154 -1.720 -0.658 0.009 0.009 0.001
H20 -3.953 0.459 0.206 -0.050 -0.052 -0.006
H21 -2.377 2.360 0.380 0.209 0.004 -0.052
H22 -0.016 2.076 -0.288 -1.563 -1.908 -0.164

C#CCC(=C=O)CC(C)=O

Energy above the relaxed shape: 10.178 eV

atom x y z Fx Fy Fz
C1 -1.241 0.808 -3.017 4.780 -25.191 18.442
C2 -1.107 -0.124 -1.979 -0.875 5.771 -7.675
C3 -0.837 -1.358 -1.205 5.517 4.576 1.011
C4 -1.083 -0.718 0.524 18.046 17.633 -16.216
C5 -1.701 -1.480 0.932 -19.966 -21.369 16.432
O6 -2.453 -2.096 1.720 2.240 0.947 -3.308
C7 -0.286 0.424 0.843 1.790 0.760 -2.397
C8 1.382 0.202 0.675 -4.245 2.853 4.118
C9 2.157 1.428 1.351 -1.284 -2.075 -9.039
O10 1.743 -0.890 0.472 1.821 -1.880 -1.193
H11 -1.384 1.505 -3.417 -3.732 18.091 -10.388
H12 0.376 -1.704 -1.370 -3.804 0.747 0.825
H13 -1.559 -2.034 -1.234 -2.711 -3.231 -0.786
H14 -0.542 0.425 1.841 0.396 1.370 2.776
H15 -0.681 1.299 0.300 0.477 -0.069 0.430
H16 1.893 1.652 2.252 -1.611 1.233 5.184
H17 1.937 2.166 0.536 -0.071 0.319 1.307
H18 3.110 1.172 1.110 3.232 -0.485 0.476

C[S@](=O)/C=C\C=C\C=O

Energy above the relaxed shape: 5.727 eV

atom x y z Fx Fy Fz
C1 0.764 2.084 -2.472 3.306 -1.828 5.711
S2 0.024 0.471 -2.256 -4.508 -0.371 1.910
O3 -1.442 0.712 -1.520 4.377 -0.651 -1.832
C4 1.186 -0.322 -1.145 -3.472 -0.529 3.831
C5 0.841 -0.858 0.146 3.641 1.427 -2.134
C6 -0.376 -0.792 0.917 0.260 2.458 -5.452
C7 -0.422 -1.045 2.154 -2.958 -2.520 6.984
C8 -1.940 -1.018 2.751 18.791 -9.753 17.200
O9 -1.959 -1.485 4.053 -1.189 2.594 -7.104
H10 0.827 2.576 -1.227 -0.336 -1.000 -4.282
H11 1.800 1.744 -2.816 -1.141 1.167 0.331
H12 0.186 2.474 -3.215 -1.337 1.868 -1.588
H13 2.144 -0.363 -1.547 1.606 -0.224 -0.416
H14 1.784 -1.156 0.764 -1.760 0.044 -1.302
H15 -1.222 -0.236 0.480 0.325 -0.792 -0.292
H16 0.377 -1.519 2.857 -1.564 1.007 -1.467
H17 -2.540 -0.685 2.273 -14.041 7.105 -10.095

C#CCCOC(=O)/C=C\NC(C)=O

Energy above the relaxed shape: 8.605 eV

atom x y z Fx Fy Fz
C1 -2.727 0.659 4.803 0.806 -0.994 -5.854
C2 -2.523 0.471 3.590 -0.688 1.588 5.539
C3 -2.245 0.547 2.230 -1.992 -3.988 -4.108
C4 -1.280 1.562 1.678 -5.768 4.401 5.627
O5 -1.299 1.699 0.421 2.564 -1.476 -7.429
C6 -0.203 0.760 -0.309 -6.269 5.796 1.012
O7 0.319 0.025 0.408 2.779 -2.870 1.955
C8 -0.303 1.109 -1.655 10.027 -9.887 6.175
C9 0.499 0.182 -2.294 -3.441 4.730 -5.620
N10 1.302 -0.667 -1.892 7.630 -7.254 3.823
C11 2.467 -1.542 -2.704 -10.425 9.529 -10.660
C12 3.256 -2.406 -2.046 -5.186 -0.403 5.537
O13 2.168 -1.197 -4.060 3.325 -3.114 7.774
H14 -2.703 0.859 5.786 -0.206 0.330 2.782
H15 -1.742 -0.480 1.978 -1.082 1.375 0.029
H16 -3.339 0.534 1.618 3.012 0.209 1.344
H17 -0.429 1.478 2.215 3.356 -0.273 1.194
H18 -1.800 2.639 2.014 1.439 -2.196 0.090
H19 -0.878 1.618 -2.090 -8.182 7.425 -5.638
H20 0.440 0.261 -3.391 0.297 -0.308 0.264
H21 1.440 -0.832 -0.873 -0.556 0.571 -0.976
H22 3.849 -2.744 -2.660 6.173 -4.160 -5.815
H23 3.698 -1.899 -1.301 1.870 1.505 2.904
H24 2.533 -3.098 -1.605 0.514 -0.533 0.049

CCN1CC1

Energy above the relaxed shape: 1.600 eV

atom x y z Fx Fy Fz
C1 -0.208 -1.801 0.483 0.799 -4.503 -0.862
C2 -0.322 -0.369 0.847 0.732 -0.535 -3.225
N3 -0.642 0.285 -0.478 2.443 1.965 2.423
C4 0.618 0.780 -1.048 -2.126 0.763 -3.290
C5 -0.079 1.820 -0.334 -2.211 -3.299 -3.271
H6 -0.044 -2.480 1.426 -0.059 1.157 -1.793
H7 -1.036 -2.350 -0.146 0.756 1.720 1.584
H8 0.641 -1.992 -0.296 -0.876 0.532 1.785
H9 -1.119 -0.198 1.465 -1.906 0.498 1.802
H10 0.620 -0.035 1.290 -0.113 0.202 -0.004
H11 1.583 0.628 -0.747 2.138 -1.445 1.112
H12 0.509 0.814 -2.155 0.434 0.095 0.848
H13 0.141 2.112 0.578 1.269 1.028 4.157
H14 -0.776 2.365 -0.841 -1.281 1.821 -1.268

NCC#CBr

Energy above the relaxed shape: 1.044 eV

atom x y z Fx Fy Fz
N1 1.414 -0.858 0.196 1.939 5.711 0.746
C2 0.229 -0.122 0.771 1.749 -6.052 2.895
C3 -0.628 0.417 -0.116 -2.636 1.421 -2.208
C4 -1.484 0.951 -0.761 -2.190 1.339 -2.761
Br5 -2.680 1.659 -2.091 1.541 -0.894 1.828
H6 1.109 -1.490 -0.451 -1.229 -2.027 -1.990
H7 1.876 -0.060 -0.417 -0.737 -2.351 1.444
H8 0.457 0.553 1.519 1.351 1.551 1.268
H9 -0.257 -0.957 1.427 0.212 1.302 -1.223